**Reaction enthalpies from bond strengths (calculated, gas phase, 298.15 K, bond dissociation enthalpies in kcal/mol, ±0.4 kcal/mol)**

CNCC1(F)CS1 + [H][H] → CNCC1CS1 + F; broken C-F in CNCC1(F)CS1 114.7, H-H in [H][H] 104.1; formed C-H in CNCC1CS1 100.9, F-H in F 136.3; ΔH 218.8 - 237.2 = -18.4 kcal/mol